Tree of single atoms of Al and O, Al6O6, calculated:

Start (Å):
O 0.06 -0.06 -0.04
Al 0.03 1.65 -0.14
O 0.03 3.43 0.04
Al 0.08 4.90 0.04
O -0.02 6.65 -0.04
Al -0.01 8.27 0.08
O -3.52 3.60 -0.02
Al -1.71 2.97 -0.00
O 1.75 2.98 -0.04
Al 3.57 3.68 0.05
O -2.42 6.62 -0.07
Al 2.50 6.51 0.04

Relaxed: Al6O6
Energy released: 24.5 eV, ±2%